Computed forces (±0.009 eV/Å), one bond to hydrogen stretched or pressed. Atoms in the order of the SMILES, hydrogens last

molecule,bond,relaxed length (Å),length (Å),"force on H, away from its neighbour (eV/Å)",energy above the relaxed shape (eV)
COc1ccc(CC(=O)/C=C/C=O)cc1,C12–H25,1.104,0.972,5.980,0.347
CS/C=C\[C@@H]1C[C@@H]1[SiH3],C6–H15,1.082,1.189,-2.732,0.163
N#CCCC(=N)OCc1ccc([N+](=O)[O-])cc1,C8–H24,1.089,0.958,6.383,0.366